# Tautomers, computed (isolated molecules, 298.15 K, ±0.5 kcal/mol)

tautomer A: tautomer B | ΔH (A to B) (kcal/mol) | ΔG (A to B) (kcal/mol) | B at equilibrium (%)
CN(C)C(N)=C(O)OCO: CN(C)C(N)C(=O)OCO | -23.6 | -23.3 | >99
CN(C)C(=N)C(O)OCO: CN(C)C(N)C(=O)OCO | -9.6 | -9.4 | >99
CN(C)C(=N)C(O)OCS(C)(=O)=O: CN(C)C(N)C(=O)OCS(C)(=O)=O | -8.0 | -8.5 | >99
CN(C)C(N)=C(O)OCS(C)(=O)=O: CN(C)C(N)C(=O)OCS(C)(=O)=O | -23.6 | -22.8 | >99
CN(C)C(=N)C(O)OC[N+](=O)[O-]: CN(C)C(N)C(=O)OC[N+](=O)[O-] | -4.1 | -4.7 | >99
CN(C)C(N)=C(O)OC[N+](=O)[O-]: CN(C)C(N)C(=O)OC[N+](=O)[O-] | -19.5 | -19.2 | >99
CN(C)C(N)C(=O)OC=[N+]([O-])O: CN(C)C(N)C(=O)OC[N+](=O)[O-] | -17.0 | -16.3 | >99
CN(C)C(N)=C(O)OC=[N+]([O-])O: CN(C)C(N)C(=O)OC[N+](=O)[O-] | -35.8 | -35.5 | >99
CN(C)C(=N)C(O)OCc1ccccc1: CN(C)C(N)C(=O)OCc1ccccc1 | -9.9 | -9.5 | >99
CN(C)C(N)=C(O)OCc1ccccc1: CN(C)C(N)C(=O)OCc1ccccc1 | -22.7 | -22.0 | >99
CN(C)COC(O)=C(N)C#N: CN(C)COC(=O)C(N)C#N | -19.0 | -18.4 | >99
CN(C)COC(O)C(=N)C#N: CN(C)COC(=O)C(N)C#N | -20.7 | -21.4 | >99
CN(C)COC(=O)C(N)=C(N)O: CN(C)COC(=O)C(N)C(N)=O | -10.7 | -10.7 | >99
CN(C)COC(O)C(=N)C(N)=O: CN(C)COC(=O)C(N)C(N)=O | -19.8 | -20.0 | >99
CN(C)COC(O)=C(N)C(N)=O: CN(C)COC(=O)C(N)C(N)=O | -12.8 | -12.7 | >99
CN(C)COC(=O)C(N)C(=N)O: CN(C)COC(=O)C(N)C(N)=O | -13.6 | -13.6 | >99